# Bond lengths and angles of COC(=O)[C@H]1CCC[C@@H]1C#N (calculated, gas phase, atoms numbered as in the SMILES, hydrogens last)

| bond | length (Å) |
| --- | --- |
| C1-O2 | 1.434 |
| O2-C3 | 1.339 |
| C3=O4 | 1.206 |
| C3-C5 | 1.506 |
| C5-C6 | 1.553 |
| C6-C7 | 1.527 |
| C7-C8 | 1.524 |
| C8-C9 | 1.540 |
| C9-C10 | 1.464 |
| C10#N11 | 1.157 |
| C9-C5 | 1.552 |

| angle | value (degrees) |
| --- | --- |
| C1-O2-C3 | 114.5 |
| O2-C3-O4 | 123.7 |
| O2-C3-C5 | 110.9 |
| O4-C3-C5 | 125.4 |
| C3-C5-C6 | 110.2 |
| C3-C5-C9 | 111.6 |
| C6-C5-C9 | 105.7 |
| C5-C6-C7 | 104.6 |
| C6-C7-C8 | 102.7 |
| C7-C8-C9 | 103.2 |
| C8-C9-C10 | 110.5 |
| C8-C9-C5 | 105.1 |
| C10-C9-C5 | 110.3 |
| C9-C10-N11 | 178.4 |